# Calculated reaction enthalpies from bond strengths (isolated molecules, 298.15 K, bond dissociation enthalpies in kJ/mol, ±2 kJ/mol)

CS(=O)(=O)CC(=N)OCN + Br -> NCBr + CS(=O)(=O)CC(=N)O: ΔH -10.9 kJ/mol
  broken: C-O in CS(=O)(=O)CC(=N)OCN 336.2, Br-H in Br 364.7
  formed: C-Br in NCBr 285.1, O-H in CS(=O)(=O)CC(=N)O 426.7

Cc1ccc(COC(=N)CC(C)C)cc1 + O -> Cc1ccc(CO)cc1 + CC(C)CC(=N)O: ΔH 22.8 kJ/mol
  broken: C-O in Cc1ccc(COC(=N)CC(C)C)cc1 284.8, O-H in O 496.4
  formed: C-O in Cc1ccc(CO)cc1 339.7, O-H in CC(C)CC(=N)O 418.7